Enthalpies of homolysis of N#Cc1cnc(F)nn1, calculated (isolated molecules, 298.15 K, from a machine-learned potential, ±0.02 eV)

bond,radicals formed,enthalpy of homolysis (eV)
C-C,[C]#N + Fc1nc[c]nn1,5.443
C-F,N#Cc1cn[c]nn1 + [F],5.592
C-H,N#Cc1[c]nc(F)nn1 + [H],4.691